Cube of single atoms of H and Li, H12Li6, computed

Start (Å):
H (1.68, 0.05, -0.04); H (3.47, 0.01, -0.01); Li (3.67, 1.54, 0.14); H (3.63, 3.25, -0.03); H (2.27, 3.73, -0.03); H (0.56, 3.72, 0.03); Li (0.11, 2.56, 0.06); H (0.03, -0.02, 2.66); H (2.49, -0.01, 3.72); H (3.68, 0.60, 3.59); H (3.61, 2.27, 3.58); H (3.30, 3.58, 3.76); Li (1.53, 3.67, 3.61); H (-0.06, 3.64, 3.66); Li (0.03, 1.71, 3.58); Li (3.62, -0.07, 1.83); Li (3.68, 3.70, 1.84); H (-0.04, 3.73, 1.84)

Relaxed: H4Li6 and 4 H2 (hydrogen)
Energy released: 13.3 eV, ±2%

Heated to 2200 K, 1.5 ps at each temperature: HLi3, H2Li2, 4 H2 and HLi

Heart of single atoms of H, O and S, H6S7O7

Start (Å):
S (-0.05, 1.30, 0.04); O (0.58, 2.36, 0.10); H (1.59, 3.10, -0.02); S (2.78, 2.85, -0.01); O (3.74, 2.24, -0.03); H (4.05, 1.02, -0.11); S (3.68, -0.12, -0.19); O (2.97, -1.24, -0.04); H (1.95, -1.98, 0.04); S (1.06, -2.81, 0.02); O (0.20, -3.79, -0.11); H (-1.12, -2.84, 0.06); S (-1.89, -1.93, 0.10); O (-2.88, -1.10, 0.08); H (-3.63, -0.21, 0.03); S (-4.06, 0.91, 0.09); O (-3.75, 2.17, 0.03); H (-2.88, 2.87, -0.01); S (-1.60, 3.01, 0.08); O (-0.53, 2.38, 0.11)

Relaxed: H2S3O3 and 4 HSO
Energy released: 7251 kJ/mol, ±2%

Heated to 2200 K, 1.5 ps at each temperature: H2S2O2, H2S2O, SO2 (sulfur dioxide) and 2 HSO

Spiral of single atoms of C, C29

Start (Å):
C -0.37 0.67 0.05
C -1.25 -0.02 -0.12
C -1.09 -1.37 -0.02
C 0.10 -1.96 0.04
C 1.46 -1.71 -0.08
C 2.54 -0.81 0.03
C 2.69 0.41 -0.00
C 2.34 1.86 0.07
C 1.36 2.81 0.05
C 0.01 3.28 0.02
C -1.33 3.25 -0.11
C -2.52 2.59 -0.03
C -3.44 1.56 0.00
C -3.92 0.30 -0.00
C -3.97 -1.07 -0.00
C -3.56 -2.49 0.12
C -2.71 -3.48 0.02
C -1.51 -4.14 -0.02
C -0.19 -4.68 -0.06
C 1.12 -4.58 -0.11
C 2.41 -4.07 0.02
C 3.68 -3.47 0.01
C 4.49 -2.37 0.04
C 5.20 -1.11 0.01
C 5.37 0.29 -0.03
C 5.23 1.50 -0.08
C 4.74 2.82 0.05
C 4.02 4.09 0.04
C 3.03 5.02 -0.00

Relaxed: C29
Energy released: 18.7 eV, ±2%

Star of single atoms of C, H and S, C7H6S7

Start (Å):
S -0.01 5.27 0.08
C -1.01 2.40 0.00
S -1.43 0.88 -0.05
H -1.87 -0.45 -0.03
C -2.34 -1.97 -0.05
S -2.76 -3.47 0.03
H -1.48 -3.11 -0.01
C -0.25 -2.18 0.06
S 1.12 -1.18 0.01
H 2.36 -0.32 -0.07
C 3.59 0.56 -0.06
S 4.82 1.47 0.05
H 2.28 1.66 0.18
C 0.86 1.69 0.12
S -2.18 1.69 0.05
H -3.80 1.74 -0.05
C -3.64 0.49 -0.09
S 1.37 -3.00 0.02
H 2.52 -3.96 -0.04
C 2.34 -1.97 0.04

Relaxed: C3H3S3, C3H2S3 and CHS
Energy released: 2026 kcal/mol, ±2%

Relaxed positions (Å):
S 1.10 4.72 1.37
C 0.72 3.29 0.92
S -0.85 1.21 1.43
H -2.21 -0.88 -0.65
C -2.06 -1.81 -0.09
S -3.37 -2.50 0.70
H -0.62 -3.27 0.50
C -0.80 -2.34 -0.03
S 0.53 -1.49 -0.76
H 3.32 -0.25 -1.44
C 3.13 0.81 -1.30
S 4.04 2.05 -1.00
H 0.92 1.58 -0.27
C 0.40 2.06 0.55
S -2.59 1.94 0.20
H -4.28 0.37 0.87
C -3.97 1.24 0.29
S 1.92 -3.92 -0.08
H 3.22 -4.21 -0.27
C 1.94 -2.38 -0.74

Heated to 2200 K, 1.5 ps at each temperature: C3H3S3, C2HS2 and 2 CHS

Table of single atoms of Al and O, Al8O13

Start (Å):
O -1.93 -2.56 0.01
O -0.17 -2.45 0.03
Al 1.50 -2.46 -0.01
O 3.37 -2.49 0.03
O 3.60 -1.08 0.12
O 3.62 0.81 0.02
O 3.68 2.44 0.03
O 1.87 2.47 -0.04
Al 0.07 2.42 -0.02
Al -1.55 2.37 -0.12
O -3.32 2.32 -0.10
Al -3.75 1.09 -0.10
O -3.66 -0.69 0.03
O -3.61 -2.41 -1.73
Al -3.65 -2.48 -3.72
O -3.64 2.42 -1.78
Al -3.77 2.54 -3.62
Al 3.63 -2.47 -1.86
O 3.65 -2.47 -3.74
O 3.69 2.44 -1.86
Al 3.75 2.41 -3.62

Relaxed: Al8O11 and O2
Energy released: 54.1 eV, ±2%

Relaxed positions (Å):
O 0.15 0.64 -1.45
O 0.70 -0.52 -0.52
Al 1.78 -0.04 -1.91
O 3.48 0.20 -1.23
O 2.93 1.39 -2.14
O 3.74 2.19 1.28
O 4.30 2.92 0.50
O -2.27 -0.32 0.03
Al -1.05 -0.72 -1.07
Al -3.91 -0.47 0.30
O -4.89 -0.66 1.71
Al -6.23 -0.81 0.62
O -7.86 -1.11 0.82
O 1.76 -1.07 -3.25
Al 3.00 -1.24 -4.39
O -5.25 -0.59 -0.78
Al -9.51 -1.51 0.81
Al 4.57 0.67 -2.64
O 4.39 -0.34 -3.99
O 5.98 1.50 -2.29
Al 7.56 2.06 -2.46

Table of single atoms of F and Li, Li18F4

Start (Å):
Li (-3.73, -2.39, 0.01); Li (-1.98, -2.50, -0.00); Li (-0.26, -2.58, 0.06); Li (1.68, -2.43, 0.09); Li (3.37, -2.43, 0.01); Li (3.65, -0.97, -0.02); Li (3.58, 0.81, 0.02); Li (3.67, 2.53, -0.01); Li (1.88, 2.47, -0.00); Li (0.19, 2.39, -0.02); Li (-1.57, 2.50, 0.03); Li (-3.28, 2.35, -0.04); Li (-3.47, 1.09, 0.10); Li (-3.68, -0.77, 0.11); F (-3.71, -2.40, -1.74); F (-3.68, -2.40, -3.61); Li (-3.65, 2.32, -1.81); Li (-3.65, 2.28, -3.62); F (3.58, -2.40, -1.79); F (3.60, -2.40, -3.70); Li (3.75, 2.47, -1.79); Li (3.73, 2.46, -3.68)

Relaxed: Li18F4
Energy released: 1153 kcal/mol, ±2%

Relaxed positions (Å):
Li (-1.53, -1.95, 0.43); Li (-1.21, -3.09, -1.98); Li (1.18, -1.66, 1.36); Li (1.14, -1.88, -3.76); Li (2.10, -2.92, -1.45); Li (3.37, -0.70, -2.47); Li (2.62, 0.49, 0.21); Li (1.46, 2.71, 1.96); Li (0.30, 2.99, -0.87); Li (0.55, -0.64, -1.25); Li (-0.39, 0.86, 0.99); Li (-1.88, 3.22, 1.41); Li (-2.84, 0.28, 2.15); Li (-3.50, -1.13, -1.06); F (-2.50, -2.60, -0.92); F (-3.05, 0.13, -2.19); Li (-2.27, 1.27, -1.05); Li (-1.62, -0.28, -3.16); F (2.70, -2.25, -2.99); F (1.43, 3.08, -2.25); Li (2.96, 2.57, -1.55); Li (1.01, 1.51, -2.98)

Heated to 2200 K, 1.5 ps at each temperature: Li14F4 and 4 Li